# Conformers (computed, gas phase, atoms numbered as in the SMILES, hydrogens last, ±0.1 kcal/mol)

## C=CO[C@@H](/C=C\CC(C)=O)[S@](C)=O

conformer: shape | energy above the lowest (kcal/mol)
1: C1-C2-O3-C4 177°; C2-O3-C4-C5 73°; O3-C4-C5-C6 -162°; C5-C6-C7-C8 -119°; C6-C7-C8-C9 151° | 0.00
2: C1-C2-O3-C4 172°; C2-O3-C4-C5 163°; O3-C4-C5-C6 -157°; C5-C6-C7-C8 153°; C6-C7-C8-C9 -172° | 0.59
3: C1-C2-O3-C4 -4°; C2-O3-C4-C5 75°; O3-C4-C5-C6 41°; C5-C6-C7-C8 126°; C6-C7-C8-C9 -146° | 0.95
4: C1-C2-O3-C4 162°; C2-O3-C4-C5 161°; O3-C4-C5-C6 -11°; C5-C6-C7-C8 79°; C6-C7-C8-C9 -168° | 1.46

## C=CO[C@@H](/C=C/CC(C)=O)[Si](C)(C)C

1: C1-C2-O3-C4 -3°; C2-O3-C4-C5 78°; O3-C4-C5-C6 16°; C5-C6-C7-C8 115°; C6-C7-C8-C9 -55° | 0.00
2: C1-C2-O3-C4 -4°; C2-O3-C4-C5 77°; O3-C4-C5-C6 15°; C5-C6-C7-C8 104°; C6-C7-C8-C9 47° | 0.06
3: C1-C2-O3-C4 -4°; C2-O3-C4-C5 78°; O3-C4-C5-C6 21°; C5-C6-C7-C8 -115°; C6-C7-C8-C9 179° | 0.17
4: C1-C2-O3-C4 -4°; C2-O3-C4-C5 79°; O3-C4-C5-C6 15°; C5-C6-C7-C8 -103°; C6-C7-C8-C9 -61° | 0.38
5: C1-C2-O3-C4 -5°; C2-O3-C4-C5 80°; O3-C4-C5-C6 15°; C5-C6-C7-C8 -104°; C6-C7-C8-C9 -64° | 0.39